Relaxed molecules, computed positions (Å). Atoms in the order of the SMILES, hydrogens last

## CC(=O)C/C=C(\O)CCN

| atom | x (Å) | y (Å) | z (Å) |
| --- | --- | --- | --- |
| C1 | 1.852 | -2.577 | -0.154 |
| C2 | 2.069 | -1.755 | -1.397 |
| O3 | 2.341 | -2.258 | -2.466 |
| C4 | 1.905 | -0.254 | -1.245 |
| C5 | 0.445 | 0.094 | -1.238 |
| C6 | -0.255 | 0.324 | -0.121 |
| O7 | 0.347 | 0.248 | 1.099 |
| C8 | -1.720 | 0.650 | -0.113 |
| C9 | -2.043 | 1.909 | 0.685 |
| N10 | -1.767 | 1.673 | 2.112 |
| H11 | 2.707 | -2.436 | 0.509 |
| H12 | 1.764 | -3.628 | -0.412 |
| H13 | 0.973 | -2.229 | 0.386 |
| H14 | 2.413 | 0.224 | -2.081 |
| H15 | 2.355 | 0.069 | -0.306 |
| H16 | -0.079 | 0.116 | -2.182 |
| H17 | -0.240 | 0.692 | 1.741 |
| H18 | -2.276 | -0.187 | 0.324 |
| H19 | -2.061 | 0.765 | -1.140 |
| H20 | -3.078 | 2.209 | 0.502 |
| H21 | -1.399 | 2.723 | 0.353 |
| H22 | -2.487 | 1.086 | 2.513 |
| H23 | -1.772 | 2.541 | 2.630 |

Double bonds: C2=O3, C5=C6

C5=C6 Z: C4 and O7 on the same side

## CS(=O)(=O)[C@H]1CN=NN1

| atom | x (Å) | y (Å) | z (Å) |
| --- | --- | --- | --- |
| C1 | -0.213 | -1.790 | 0.296 |
| S2 | -1.321 | -0.453 | -0.031 |
| O3 | -2.122 | -0.227 | 1.136 |
| O4 | -1.934 | -0.694 | -1.307 |
| C5 | -0.276 | 1.003 | -0.242 |
| C6 | 0.760 | 1.195 | 0.854 |
| N7 | 1.991 | 0.613 | 0.268 |
| N8 | 1.840 | 0.454 | -0.956 |
| N9 | 0.595 | 0.897 | -1.387 |
| H10 | 0.320 | -1.612 | 1.225 |
| H11 | 0.473 | -1.909 | -0.539 |
| H12 | -0.853 | -2.664 | 0.387 |
| H13 | -0.993 | 1.817 | -0.332 |
| H14 | 0.517 | 0.712 | 1.796 |
| H15 | 0.948 | 2.252 | 1.041 |
| H16 | 0.268 | 0.408 | -2.208 |

Double bonds: S2=O3, S2=O4, N7=N8